# Computed conformers (isolated molecules, atoms numbered as in the SMILES, hydrogens last, ±0.1 kcal/mol)

## C#C[C@@H](O)/C=C/C(=O)F

conformer  shape                                                   relative energy (kcal/mol)
1          C2-C3-O4-H12 41°; C2-C3-C5-C6 -127°; C5-C6-C7-O8 -179°  0.00
2          C2-C3-O4-H12 55°; C2-C3-C5-C6 2°; C5-C6-C7-O8 179°      0.11
3          C2-C3-O4-H12 -53°; C2-C3-C5-C6 10°; C5-C6-C7-O8 179°    0.64
4          C2-C3-O4-H12 -43°; C2-C3-C5-C6 115°; C5-C6-C7-O8 -180°  0.98
5          C2-C3-O4-H12 37°; C2-C3-C5-C6 117°; C5-C6-C7-O8 179°    1.06

## C#C[C@@H](O)/C=C/C(=O)Oc1ccccc1

conformer  shape                                                                                          relative energy (kcal/mol)
1          C2-C3-O4-H18 59°; C2-C3-C5-C6 1°; C5-C6-C7-O8 -2°; C6-C7-O9-C10 180°; C7-O9-C10-C11 -71°       0.00
2          C2-C3-O4-H18 -46°; C2-C3-C5-C6 -121°; C5-C6-C7-O8 3°; C6-C7-O9-C10 -179°; C7-O9-C10-C11 -116°  0.09
3          C2-C3-O4-H18 58°; C2-C3-C5-C6 2°; C5-C6-C7-O8 -178°; C6-C7-O9-C10 -179°; C7-O9-C10-C11 67°     0.41
4          C2-C3-O4-H18 48°; C2-C3-C5-C6 -130°; C5-C6-C7-O8 178°; C6-C7-O9-C10 179°; C7-O9-C10-C11 116°   0.48
5          C2-C3-O4-H18 -45°; C2-C3-C5-C6 -124°; C5-C6-C7-O8 177°; C6-C7-O9-C10 179°; C7-O9-C10-C11 108°  0.71

## C#C[C@@H](O)/C=C\C(=O)Oc1ccccc1

conformer  shape                                                                                                                          relative energy (kcal/mol)
1          C2-C3-O4-H18 -165°; C2-C3-C5-C6 169°; C5-C6-C7-O8 11°; C6-C7-O9-C10 -179°; C7-O9-C10-C11 -77°; hydrogen bond O4-H···O8 1.99 Å  0.00
2          C2-C3-O4-H18 61°; C2-C3-C5-C6 -76°; C5-C6-C7-O8 -8°; C6-C7-O9-C10 -180°; C7-O9-C10-C11 -71°; hydrogen bond O4-H···O8 1.83 Å    0.33
3          C2-C3-O4-H18 61°; C2-C3-C5-C6 -76°; C5-C6-C7-O8 -9°; C6-C7-O9-C10 -180°; C7-O9-C10-C11 -75°; hydrogen bond O4-H···O8 1.83 Å    0.34
4          C2-C3-O4-H18 -53°; C2-C3-C5-C6 87°; C5-C6-C7-O8 -4°; C6-C7-O9-C10 178°; C7-O9-C10-C11 116°                                     1.08
5          C2-C3-O4-H18 -52°; C2-C3-C5-C6 81°; C5-C6-C7-O8 -178°; C6-C7-O9-C10 -178°; C7-O9-C10-C11 -58°                                  2.19

## C#C[C@@H](O)/C=C\C(=O)S

conformer  shape                                                                                                      relative energy (kcal/mol)
1          C2-C3-O4-H12 -164°; C2-C3-C5-C6 165°; C5-C6-C7-O8 16°; C6-C7-S9-H15 -180°; hydrogen bond O4-H···O8 2.03 Å  0.00
2          C2-C3-O4-H12 60°; C2-C3-C5-C6 -74°; C5-C6-C7-O8 -10°; C6-C7-S9-H15 -180°; hydrogen bond O4-H···O8 1.84 Å   0.45
3          C2-C3-O4-H12 -51°; C2-C3-C5-C6 87°; C5-C6-C7-O8 -6°; C6-C7-S9-H15 180°                                     0.97